**Computed reaction thermochemistry (isolated molecules, 298.15 K, ±4 kJ/mol)**

reaction: ΔH (kJ/mol), ΔG (kJ/mol)
C#Cc1cccc(C=CCC(N)=O)c1 + ClCl -> C#Cc1cccc(C=CC(Cl)C(N)=O)c1 + Cl: -115.1, -111.1
C#Cc1cccc(C=CCC(N)=O)c1 + ClCl -> C#Cc1ccc(Cl)c(C=CCC(N)=O)c1 + Cl: -120.3, -117.2
C#Cc1cccc(C=CCC(N)=O)c1 + BrBr -> C#Cc1cccc(C(Br)C(Br)CC(N)=O)c1: -107.9, -56.0
C#Cc1cccc(C=CCC(N)=O)c1 + O -> C#Cc1cccc(CC(O)CC(N)=O)c1: -50.5, -0.2